Enthalpies of isomers of C11H25N3O3SSi, computed (gas phase, 298.15 K, machine-learned potential, ±1.2 kJ/mol)

isomer	ΔH relative to the lowest isomer listed (kJ/mol)
C[Si](C)(C)[C@@H]1[C@H](NO)C[C@]2(S(N)(=O)=O)NCCC[C@@H]12	27
C[Si](C)(C)[C@@H]1[C@H](NO)C[C@@]2(S(N)(=O)=O)NCCC[C@@H]12	0
C[Si](C)(C)[C@@H]1[C@@H](NO)C[C@@]2(S(N)(=O)=O)NCCC[C@H]12	40
C[Si](C)(C)[C@@H]1[C@@H](NO)C[C@]2(S(N)(=O)=O)NCCC[C@H]12	8